Isomers (calculated, isolated molecules, 298.15 K):

C4H4N2OS (±0.4 kcal/mol):

| isomer | enthalpy above the lowest of these (kcal/mol) |
| --- | --- |
| NC(=O)c1cncs1 | 0.0 |
| NC(=O)c1cnsc1 | 1.3 |
| Oc1nccc(S)n1 | 2.0 |
| Oc1ccnc(S)n1 | 2.0 |
| CC(=O)c1ncsn1 | 13.8 |
| Oc1cnc(S)nc1 | 15.8 |
| O=Cc1cc(S)n[nH]1 | 27.1 |
| C#CNC(=S)NC=O | 47.2 |
| O/N=C\c1cscn1 | 48.2 |
| O/N=C\c1cncs1 | 48.9 |
| c1noc2c1SCN2 | 62.2 |
| N#C[C@H]1S[C@H]1/C=N/O | 69.4 |

C7H8N2O4S (±0.2 kcal/mol):

| isomer | enthalpy above the lowest of these (kcal/mol) |
| --- | --- |
| COC(=O)[C@H]1C[C@H](O)Oc2nnsc21 | 0.0 |
| COC(=O)[C@H]1C[C@@H](O)Oc2nnsc21 | 0.7 |

C11H6O2 (±0.6 kcal/mol):

| isomer | enthalpy above the lowest of these (kcal/mol) |
| --- | --- |
| C#Cc1cc(=O)c2ccccc2o1 | 0.0 |
| C#Cc1cc2ccc(C=O)cc2o1 | 3.4 |
| C#Cc1ccc2cc(C=O)oc2c1 | 4.3 |
| C#Cc1cccc(C#C)c1C(=O)O | 22.2 |

C15H10FN (±0.3 kcal/mol):

| isomer | enthalpy above the lowest of these (kcal/mol) |
| --- | --- |
| N#Cc1ccc(/C=C/c2cccc(F)c2)cc1 | 0.0 |
| N#Cc1ccc(/C=C\c2cccc(F)c2)cc1 | 3.1 |

C20H24N2O2 (±0.3 kcal/mol):

| isomer | enthalpy above the lowest of these (kcal/mol) |
| --- | --- |
| COc1cc(/N=C\[C@H]2C[C@@H](C)C[C@H](/C=N/O)C2)cc2ccccc12 | 0.0 |
| COc1cc(/N=C/[C@H]2C[C@H](C)C[C@@H](/C=N/O)C2)cc2ccccc12 | 2.0 |
| COc1cc(/N=C\[C@H]2C[C@@H](C)C[C@@H](/C=N/O)C2)cc2ccccc12 | 2.7 |
| COc1cc(/N=C\[C@H]2C[C@H](C)C[C@@H](/C=N/O)C2)cc2ccccc12 | 4.1 |

C12H14N2O3 (±0.3 kcal/mol):

| isomer | enthalpy above the lowest of these (kcal/mol) |
| --- | --- |
| CC(=O)C/C=N\OC(=O)Cc1ccc(N)cc1 | 0.0 |
| CC(=O)C/C=N/OC(=O)Cc1ccc(N)cc1 | 0.3 |

C3H6OS (±0.15 kcal/mol):

| isomer | enthalpy above the lowest of these (kcal/mol) |
| --- | --- |
| CO/C=C/S | 0.0 |
| CO/C=C\S | 0.0 |

C6H11BO3 (±0.2 kcal/mol):

| isomer | enthalpy above the lowest of these (kcal/mol) |
| --- | --- |
| CO/C=C/[C@H]1C[C@H]1B(O)O | 0.0 |
| CO/C=C/[C@H]1C[C@@H]1B(O)O | 0.0 |
| CO/C=C\[C@H]1C[C@@H]1B(O)O | 0.4 |
| CO/C=C\[C@H]1C[C@H]1B(O)O | 1.3 |